## Spiral of single atoms of B and N, B14N14, computed

Start (Å):
N -1.72 -0.02 -0.07
N -1.31 -1.64 0.06
B 0.19 -2.54 0.07
B 1.83 -2.17 0.04
N 2.93 -0.99 0.04
B 3.30 0.62 0.01
B 2.83 2.30 0.07
N 1.73 3.52 0.10
B -0.03 4.12 -0.01
N -1.54 3.94 0.09
N -3.06 3.14 -0.03
N -4.32 1.91 -0.02
N -4.85 0.39 0.05
B -4.85 -1.32 -0.07
B -4.36 -2.99 0.00
N -3.26 -4.22 -0.03
B -1.88 -5.15 0.04
B -0.33 -5.61 -0.01
N 1.50 -5.75 0.07
N 3.08 -5.10 -0.06
B 4.44 -4.28 0.03
N 5.44 -3.00 -0.03
B 6.34 -1.36 0.09
N 6.52 0.27 0.05
B 6.43 1.89 0.00
N 5.83 3.57 0.08
B 4.82 4.90 0.06
B 3.72 6.25 -0.10

Relaxed: B14N14
Energy released: 1460 kcal/mol, ±2%

Heated to 2200 K, 1.5 ps at each temperature: B14N8 and 3 N2